Isomers of C13H16F2O, calculated (isolated molecules, 298.15 K, ±1.1 kJ/mol)

isomer,enthalpy above the lowest of these (kJ/mol)
COc1ccc([C@@H]2CC[C@@H](C(F)F)C2)cc1,1.3
COc1ccc([C@@H]2CC[C@H](C(F)F)C2)cc1,0.0